Enthalpies of isomers (computed, gas phase, 298.15 K)

**C8H6N2O (±0.5 kcal/mol)**

isomer: relative enthalpy (kcal/mol)
N#Cc1cccc(C(N)=O)c1: 0.0
CC(=O)c1cncc(C#N)c1: 19.4
N#CCc1ncccc1C=O: 24.2
C=C/C=C(\C#N)C(=O)CC#N: 47.6
C#CNC(=O)c1cccnc1: 53.1
C=C/C=C(\CC#N)C(=O)C#N: 53.2

**C7H6N4O2S (±0.6 kcal/mol)**

CS(=O)(=O)c1cc2nccnc2nn1: 0.0
O=C(CSc1ccno1)c1ncn[nH]1: 2.5
O=S(=O)(c1ccccc1)c1nnn[nH]1: 5.2

**C11H17NOS (±0.6 kcal/mol)**

CSc1cc(CO)nc(C(C)(C)C)c1: 0.0
CC(C)(C)CN(C=O)Cc1cccs1: 1.8
CCOCC(C)(C)c1ccnc(S)c1: 11.4
CN(c1ccco1)[C@H]1CCCSCC1: 30.9
C=C[C@]12C[C@H](O)CN[C@]13SCCC[C@H]23: 42.6

**C7H9FO5 (±0.2 kcal/mol)**

O=C(O)[C@H](F)[C@]1(C(=O)CCO)CO1: 0.0
O=C(O)[C@H](F)[C@@]1(C(=O)CCO)CO1: 1.0

**C12H15NO (±0.2 kcal/mol)**

C=CCCO/C=C/c1ccc(N)cc1: 0.0
C=CCCO/C=C\c1ccc(N)cc1: 0.1

**C3H6FN3 (±0.3 kcal/mol)**

N#CC(N)(N)CF: 0.0
FC[C@H]1CN=NN1: 28.2
FCN1CCN=N1: 28.5